**Proton affinities (calculated, gas phase, 298.15 K, from a machine-learned potential, ±0.6 kcal/mol)**

N#Cc1cc([N+](=O)[O-])n[nH]1:

ion formed                       atom  proton affinity (kcal/mol)
N#Cc1cc([N+](=O)[O-])[nH+][nH]1  N     184.5
[NH+]#Cc1cc([N+](=O)[O-])n[nH]1  N     174.2

CN(C)C1OC1c1ccc(F)cc1:

ion formed                 atom  proton affinity (kcal/mol)
C[NH+](C)C1OC1c1ccc(F)cc1  N     224.7

C=CNC(C=C)c1ccc(F)cc1:

ion formed                  atom  proton affinity (kcal/mol)
C=C[NH2+]C(C=C)c1ccc(F)cc1  N     217.3